Conformers (computed, isolated molecules, atoms numbered as in the SMILES, hydrogens last, machine-learned potential, ±0.1 kcal/mol)

CC(C)[C@H]1C[C@@H](CCc2nccc3cnncc23)[C@@H]1C

conformer: shape, ΔE (kcal/mol)
- 1: C1-C2-C4-C5 -170°; C5-C6-C7-C8 -76°; C6-C7-C8-C9 58°; C7-C8-C9-N10 -106°, 0.00
- 2: C1-C2-C4-C5 -169°; C5-C6-C7-C8 -68°; C6-C7-C8-C9 179°; C7-C8-C9-N10 98°, 0.09
- 3: C1-C2-C4-C5 -170°; C5-C6-C7-C8 -71°; C6-C7-C8-C9 -66°; C7-C8-C9-N10 -73°, 0.13
- 4: C1-C2-C4-C5 66°; C5-C6-C7-C8 172°; C6-C7-C8-C9 178°; C7-C8-C9-N10 99°, 0.41
- 5: C1-C2-C4-C5 66°; C5-C6-C7-C8 -67°; C6-C7-C8-C9 -70°; C7-C8-C9-N10 -17°, 0.98

CC(C)[C@H]1C[C@H](CO)[C@H](Cl)N[C@H]1Cl

- 1: C1-C2-C4-C5 -176°; C5-C6-C7-O8 -63°; C6-C7-O8-H27 -48°; C2 on C4 equatorial; C7 on C6 axial; Cl10 on C9 equatorial; Cl13 on C12 axial; hydrogen bond O8-H···N11 2.18 Å, 0.00
- 2: C1-C2-C4-C5 -175°; C5-C6-C7-O8 147°; C6-C7-O8-H27 67°; C2 on C4 equatorial; C7 on C6 axial; Cl10 on C9 equatorial; Cl13 on C12 axial, 0.89
- 3: C1-C2-C4-C5 -176°; C5-C6-C7-O8 55°; C6-C7-O8-H27 77°; C2 on C4 equatorial; C7 on C6 axial; Cl10 on C9 equatorial; Cl13 on C12 axial, 1.33
- 4: C1-C2-C4-C5 -177°; C5-C6-C7-O8 175°; C6-C7-O8-H27 -71°, 2.37
- 5: C1-C2-C4-C5 -175°; C5-C6-C7-O8 139°; C6-C7-O8-H27 160°; C2 on C4 equatorial; C7 on C6 axial; Cl10 on C9 equatorial; Cl13 on C12 axial, 3.33

CC(C)[C@H]1C[C@H](CO)[C@@H](Cl)N[C@@H]1Cl

- 1: C1-C2-C4-C5 72°; C5-C6-C7-O8 -60°; C6-C7-O8-H27 -173°, 0.00
- 2: C1-C2-C4-C5 -167°; C5-C6-C7-O8 -59°; C6-C7-O8-H27 -174°, 1.00
- 3: C1-C2-C4-C5 -52°; C5-C6-C7-O8 66°; C6-C7-O8-H27 -75°, 1.06
- 4: C1-C2-C4-C5 -64°; C5-C6-C7-O8 -69°; C6-C7-O8-H27 -178°; C2 on C4 equatorial; C7 on C6 axial; Cl10 on C9 axial; Cl13 on C12 equatorial; hydrogen bond N11-H···O8 2.29 Å, 1.79

CC(C)[C@H]1C[C@@H](Cl)N(C=O)C1

- 1: C1-C2-C4-C5 -177°; C6-N8-C9-O10 -179°, 0.00
- 2: C1-C2-C4-C5 49°; C6-N8-C9-O10 180°, 0.21
- 3: C1-C2-C4-C5 -176°; C6-N8-C9-O10 7°, 0.74
- 4: C1-C2-C4-C5 176°; C6-N8-C9-O10 169°, 1.26
- 5: C1-C2-C4-C5 -55°; C6-N8-C9-O10 169°, 1.26

CC(C)[C@H]1C[C@H](F)N(CNc2c(Cl)ccc(Cl)c2O)N1

- 1: C1-C2-C4-C5 -62°; C6-N8-C9-N10 167°; N8-C9-N10-C11 -39°; C9-N10-C11-C12 -51°; C16-C18-O19-H37 1°, 0.00
- 2: C1-C2-C4-C5 60°; C6-N8-C9-N10 165°; N8-C9-N10-C11 -60°; C9-N10-C11-C12 -71°; C16-C18-O19-H37 -5°, 0.01
- 3: C1-C2-C4-C5 -51°; C6-N8-C9-N10 160°; N8-C9-N10-C11 -63°; C9-N10-C11-C12 102°; C16-C18-O19-H37 166°, 0.61
- 4: C1-C2-C4-C5 69°; C6-N8-C9-N10 163°; N8-C9-N10-C11 -59°; C9-N10-C11-C12 -73°; C16-C18-O19-H37 -5°, 1.11
- 5: C1-C2-C4-C5 -62°; C6-N8-C9-N10 -76°; N8-C9-N10-C11 -75°; C9-N10-C11-C12 -58°; C16-C18-O19-H37 -5°, 1.50

CC(C)[C@H]1C[C@](N)(C(=O)N(c2nnsn2)C(F)F)[C@H](C)[C@@H](CO)O1

- 1: C1-C2-C4-C5 69°; C5-C6-N7-H35 168°; C5-C6-C8-O9 -92°; C6-C8-N10-C11 -4°; C8-N10-C11-N12 -70°; C2 on C4 equatorial; N7 on C6 equatorial; C8 on C6 axial; C20 on C19 equatorial; C22 on C21 equatorial, 0.00
- 2: C1-C2-C4-C5 58°; C5-C6-N7-H35 45°; C5-C6-C8-O9 -81°; C6-C8-N10-C11 59°; C8-N10-C11-N12 27°; C2 on C4 equatorial; N7 on C6 equatorial; C8 on C6 axial; C20 on C19 equatorial; C22 on C21 equatorial, 3.03
- 3: C1-C2-C4-C5 68°; C5-C6-N7-H35 168°; C5-C6-C8-O9 -87°; C6-C8-N10-C11 -16°; C8-N10-C11-N12 -62°; C2 on C4 equatorial; N7 on C6 equatorial; C8 on C6 axial; C20 on C19 equatorial; C22 on C21 equatorial, 4.63
- 4: C1-C2-C4-C5 58°; C5-C6-N7-H35 172°; C5-C6-C8-O9 -89°; C6-C8-N10-C11 -113°; C8-N10-C11-N12 23°; C2 on C4 equatorial; N7 on C6 equatorial; C8 on C6 axial; C20 on C19 equatorial; C22 on C21 equatorial; hydrogen bond O23-H···O24 2.19 Å, 7.68
- 5: C1-C2-C4-C5 -68°; C5-C6-N7-H35 59°; C5-C6-C8-O9 -127°; C6-C8-N10-C11 -168°; C8-N10-C11-N12 80°; hydrogen bond N7-H···O24 2.13 Å, 8.35